Enthalpies of isomers of C5H8ClNS, calculated (gas phase, 298.15 K, from a machine-learned potential, ±1.5 kJ/mol)

isomer: enthalpy above the lowest of these (kJ/mol)
N#CCCC[C@@H](S)Cl: 7.2
N#CCCSCCCl: 19.7
C=C[C@@H](N)S/C=C\Cl: 117.5
N#CC[C@@H](Cl)CCS: 0.0